Bond strengths of O=C(CS)OCC1CC1, calculated (gas phase, 298.15 K, ±2 kJ/mol)

| bond | radicals formed | bond dissociation enthalpy (kJ/mol) |
| --- | --- | --- |
| C-H | O=C(CS)OCC1[CH]C1 + [H] | 456 |
| C-H | O=C(CS)OC[C]1CC1 + [H] | 449 |
| C-C | [CH2]OC(=O)CS + [CH]1CC1 | 415 |
| C-O | O=[C]CS + [O]CC1CC1 | 414 |
| C-H | O=C(CS)O[CH]C1CC1 + [H] | 404 |
| S-H | O=C(C[S])OCC1CC1 + [H] | 367 |
| C-O | [O]C(=O)CS + [CH2]C1CC1 | 365 |
| C-C | O=[C]OCC1CC1 + [CH2]S | 356 |
| C-H | O=C([CH]S)OCC1CC1 + [H] | 352 |
| C-S | [CH2]C(=O)OCC1CC1 + [SH] | 290 |